# Computed conformers (isolated molecules, atoms numbered as in the SMILES, hydrogens last, from a machine-learned potential, ±0.4 kJ/mol)

## ONC(=S)NC1CCC1

| conformer | shape | relative energy (kJ/mol) |
| --- | --- | --- |
| 1 | H10-O1-N2-C3 127°; O1-N2-C3-S4 159°; N2-C3-N5-C6 -177°; C3-N5-C6-C7 -174° | 0.00 |
| 2 | H10-O1-N2-C3 -125°; O1-N2-C3-S4 -160°; N2-C3-N5-C6 177°; C3-N5-C6-C7 176° | 5.96 |
| 3 | H10-O1-N2-C3 126°; O1-N2-C3-S4 160°; N2-C3-N5-C6 -175°; C3-N5-C6-C7 55° | 8.61 |
| 4 | H10-O1-N2-C3 3°; O1-N2-C3-S4 -10°; N2-C3-N5-C6 1°; C3-N5-C6-C7 -79° | 10.08 |
| 5 | H10-O1-N2-C3 1°; O1-N2-C3-S4 -9°; N2-C3-N5-C6 176°; C3-N5-C6-C7 -175° | 13.33 |

## ONC(=S)N[C@@H]1CO1

| conformer | shape | relative energy (kJ/mol) |
| --- | --- | --- |
| 1 | H9-O1-N2-C3 124°; O1-N2-C3-S4 160°; N2-C3-N5-C6 -176°; C3-N5-C6-C7 -109° | 0.00 |
| 2 | H9-O1-N2-C3 -1°; O1-N2-C3-S4 8°; N2-C3-N5-C6 -18°; C3-N5-C6-C7 144°; hydrogen bond N2-H···O8 2.25 Å | 2.86 |
| 3 | H9-O1-N2-C3 0°; O1-N2-C3-S4 -9°; N2-C3-N5-C6 174°; C3-N5-C6-C7 -97° | 12.81 |
| 4 | H9-O1-N2-C3 4°; O1-N2-C3-S4 -11°; N2-C3-N5-C6 14°; C3-N5-C6-C7 -99° | 14.97 |
| 5 | H9-O1-N2-C3 -109°; O1-N2-C3-S4 -153°; N2-C3-N5-C6 4°; C3-N5-C6-C7 126° | 15.38 |

## S=C(NBr)Nc1ccc(Cl)cc1

| conformer | shape | relative energy (kJ/mol) |
| --- | --- | --- |
| 1 | S1-C2-N3-Br4 -151°; S1-C2-N5-C6 2°; C2-N5-C6-C7 149° | 0.00 |
| 2 | S1-C2-N3-Br4 133°; S1-C2-N5-C6 158°; C2-N5-C6-C7 152° | 6.66 |
| 3 | S1-C2-N3-Br4 16°; S1-C2-N5-C6 177°; C2-N5-C6-C7 134° | 17.19 |
| 4 | S1-C2-N3-Br4 -12°; S1-C2-N5-C6 0°; C2-N5-C6-C7 -133° | 25.61 |

## S=C(NCCl)NC1CC1

| conformer | shape | relative energy (kJ/mol) |
| --- | --- | --- |
| 1 | S1-C2-N3-C4 173°; C2-N3-C4-Cl5 76°; S1-C2-N6-C7 2°; C2-N6-C7-C8 -156° | 0.00 |
| 2 | S1-C2-N3-C4 -4°; C2-N3-C4-Cl5 175°; S1-C2-N6-C7 -168°; C2-N6-C7-C8 -80° | 1.57 |
| 3 | S1-C2-N3-C4 -175°; C2-N3-C4-Cl5 -74°; S1-C2-N6-C7 0°; C2-N6-C7-C8 -81° | 2.58 |
| 4 | S1-C2-N3-C4 -6°; C2-N3-C4-Cl5 177°; S1-C2-N6-C7 -6°; C2-N6-C7-C8 83° | 12.78 |
| 5 | S1-C2-N3-C4 -145°; C2-N3-C4-Cl5 60°; S1-C2-N6-C7 -154°; C2-N6-C7-C8 -108° | 16.22 |

## S=C(NCCl)Nc1cccs1

| conformer | shape | relative energy (kJ/mol) |
| --- | --- | --- |
| 1 | S1-C2-N3-C4 -11°; C2-N3-C4-Cl5 -89°; S1-C2-N6-C7 -177°; C2-N6-C7-C8 -82° | 0.00 |
| 2 | S1-C2-N3-C4 -12°; C2-N3-C4-Cl5 -86°; S1-C2-N6-C7 175°; C2-N6-C7-C8 85° | 0.73 |
| 3 | S1-C2-N3-C4 -170°; C2-N3-C4-Cl5 -75°; S1-C2-N6-C7 4°; C2-N6-C7-C8 -179° | 10.36 |

## S=C(NCCl)Nc1ccncc1

| conformer | shape | relative energy (kJ/mol) |
| --- | --- | --- |
| 1 | S1-C2-N3-C4 9°; C2-N3-C4-Cl5 83°; S1-C2-N6-C7 172°; C2-N6-C7-C8 -35° | 0.00 |
| 2 | S1-C2-N3-C4 173°; C2-N3-C4-Cl5 76°; S1-C2-N6-C7 -7°; C2-N6-C7-C8 152° | 3.00 |
| 3 | S1-C2-N3-C4 -2°; C2-N3-C4-Cl5 166°; S1-C2-N6-C7 -174°; C2-N6-C7-C8 36° | 5.52 |
| 4 | S1-C2-N3-C4 -138°; C2-N3-C4-Cl5 67°; S1-C2-N6-C7 -143°; C2-N6-C7-C8 -172° | 10.71 |
| 5 | S1-C2-N3-C4 4°; C2-N3-C4-Cl5 -178°; S1-C2-N6-C7 -5°; C2-N6-C7-C8 -29° | 16.28 |